**Computed conformers (isolated molecules, atoms numbered as in the SMILES, hydrogens last, from a machine-learned potential, ±0.4 kJ/mol)**

**C#CC/C(COC(F)(F)F)=N\O**

conformer: shape | relative energy (kJ/mol)
1: C2-C3-C4-C5 -38°; C3-C4-C5-O6 -58°; C4-C5-O6-C7 168°; C5-O6-C7-F8 58°; C4-N11-O12-H18 -178° | 0.0
2: C2-C3-C4-C5 44°; C3-C4-C5-O6 58°; C4-C5-O6-C7 -166°; C5-O6-C7-F8 64°; C4-N11-O12-H18 179° | 0.1
3: C2-C3-C4-C5 -52°; C3-C4-C5-O6 -52°; C4-C5-O6-C7 -75°; C5-O6-C7-F8 -53°; C4-N11-O12-H18 -180° | 2.0
4: C2-C3-C4-C5 102°; C3-C4-C5-O6 -54°; C4-C5-O6-C7 170°; C5-O6-C7-F8 -62°; C4-N11-O12-H18 179° | 7.7
5: C2-C3-C4-C5 98°; C3-C4-C5-O6 -49°; C4-C5-O6-C7 -92°; C5-O6-C7-F8 -65°; C4-N11-O12-H18 179° | 8.5

**CN(C)/C=C\P**

1: C1-N2-C4-C5 -154°; C4-C5-P6-H15 138° | 0.0
2: C1-N2-C4-C5 -54°; C4-C5-P6-H15 -13° | 9.7
3: C1-N2-C4-C5 -167°; C4-C5-P6-H15 -39° | 9.9